A relaxed molecule: computed positions (Å); atoms in the order of the SMILES, hydrogens last

atom	x (Å)	y (Å)	z (Å)
O1	3.279	-3.424	1.025
N2	2.268	-2.980	1.546
O3	1.800	-3.364	2.608
C4	1.560	-1.900	0.844
C5	2.067	-1.441	-0.363
C6	1.389	-0.430	-1.021
C7	0.230	0.132	-0.473
C8	-0.489	1.205	-1.193
S9	-0.489	1.294	-2.819
C10	-1.224	2.250	-0.378
C11	-2.707	2.324	-0.688
Cl12	-3.545	0.824	-0.192
C13	-0.247	-0.349	0.753
C14	0.408	-1.380	1.411
H15	2.970	-1.873	-0.763
H16	1.753	-0.056	-1.966
H17	-1.073	2.100	0.689
H18	-0.791	3.218	-0.639
H19	-2.872	2.441	-1.754
H20	-3.175	3.138	-0.144
H21	-1.157	0.049	1.177
H22	0.043	-1.778	2.344

Bonds of each atom but hydrogen, with their lengths:
O1: N2 1.221
N2: O1 1.221, O3 1.222, C4 1.470
O3: N2 1.222
C4: N2 1.470, C5 1.387, C14 1.385
C5: C4 1.387, C6 1.384, H15 1.078
C6: C5 1.384, C7 1.400, H16 1.080
C7: C6 1.400, C8 1.479, C13 1.401
C8: C7 1.479, S9 1.628, C10 1.515
S9: C8 1.628
C10: C8 1.515, C11 1.517, H17 1.088, H18 1.092
C11: C10 1.517, Cl12 1.788, H19 1.085, H20 1.085
Cl12: C11 1.788
C13: C7 1.401, C14 1.387, H21 1.080
C14: C4 1.385, C13 1.387, H22 1.078

Double bonds: O1=N2, C8=S9
Aromatic bonds: C4:C5, C4:C14, C5:C6, C6:C7, C7:C13, C13:C14

SMILES: O=[N+]([O-])c1ccc(C(=S)CCCl)cc1